Computed conformers (isolated molecules, atoms numbered as in the SMILES, hydrogens last, from a machine-learned potential, ±0.4 kJ/mol):

CS(=O)(=O)[C@@H]1C[C@@H](C#N)CCC1=O:

conformer: shape; energy above the lowest (kJ/mol)
1: C1-S2-C5-C6 -166°; 0.0
2: C1-S2-C5-C6 -177°; 7.5
3: C1-S2-C5-C6 -166°; 11.4
4: C1-S2-C5-C6 -76°; 12.2
5: C1-S2-C5-C6 -168°; 12.3

CS(=O)(=O)[C@@H]1C[C@H](C#N)CCC1=O:

1: C1-S2-C5-C6 -178°; 0.0
2: C1-S2-C5-C6 -169°; 0.1
3: C1-S2-C5-C6 71°; 1.0
4: C1-S2-C5-C6 -156°; 2.3
5: C1-S2-C5-C6 -62°; 16.8

C#CCCSC(=O)CC1CC1:

conformer: shape | energy above the lowest (kJ/mol)
1: C2-C3-C4-S5 177°; C3-C4-S5-C6 79°; C4-S5-C6-O7 1°; S5-C6-C8-C9 119°; C6-C8-C9-C10 -153° | 0.0
2: C2-C3-C4-S5 -178°; C3-C4-S5-C6 -80°; C4-S5-C6-O7 0°; S5-C6-C8-C9 109°; C6-C8-C9-C10 -84° | 0.3
3: C2-C3-C4-S5 -65°; C3-C4-S5-C6 -80°; C4-S5-C6-O7 1°; S5-C6-C8-C9 111°; C6-C8-C9-C10 -84° | 0.9
4: C2-C3-C4-S5 177°; C3-C4-S5-C6 79°; C4-S5-C6-O7 3°; S5-C6-C8-C9 88°; C6-C8-C9-C10 146° | 1.0
5: C2-C3-C4-S5 64°; C3-C4-S5-C6 78°; C4-S5-C6-O7 1°; S5-C6-C8-C9 -131°; C6-C8-C9-C10 155° | 1.3

COC(=O)[C@@H]1CCC[C@H](C=O)N1:

1: C1-O2-C3-O4 0°; O2-C3-C5-C6 -40°; C8-C9-C10-O11 -136°; C3 on C5 equatorial; C10 on C9 equatorial | 0.0
2: C1-O2-C3-O4 1°; O2-C3-C5-C6 -38°; C8-C9-C10-O11 93°; C3 on C5 equatorial; C10 on C9 equatorial | 0.8
3: C1-O2-C3-O4 -1°; O2-C3-C5-C6 -87°; C8-C9-C10-O11 18°; C3 on C5 equatorial; C10 on C9 equatorial | 1.0
4: C1-O2-C3-O4 1°; O2-C3-C5-C6 168°; C8-C9-C10-O11 99°; C3 on C5 equatorial; C10 on C9 equatorial | 2.3

Nc1ccc(/C=C\c2ccc(F)cc2)cc1:

1: H17-N1-C2-C3 156°; C4-C5-C6-C7 38°; C6-C7-C8-C9 -144° | 0.0
2: H17-N1-C2-C3 -157°; C4-C5-C6-C7 144°; C6-C7-C8-C9 143° | 0.2
3: H17-N1-C2-C3 158°; C4-C5-C6-C7 -149°; C6-C7-C8-C9 -142° | 0.3
4: H17-N1-C2-C3 156°; C4-C5-C6-C7 90°; C6-C7-C8-C9 179° | 7.1

CSC1(C=O)CCC1:

1: C1-S2-C3-C4 -69°; S2-C3-C4-O5 110° | 0.0
2: C1-S2-C3-C4 66°; S2-C3-C4-O5 -108° | 0.9
3: C1-S2-C3-C4 71°; S2-C3-C4-O5 124° | 11.9
4: C1-S2-C3-C4 170°; S2-C3-C4-O5 130° | 12.6
5: C1-S2-C3-C4 180°; S2-C3-C4-O5 180° | 19.0

18
CSC1(C=O)CCC1 conformer 1, 0.0 kJ/mol
C -0.3338 1.1981 -2.3093
S 0.3917 -0.3790 -1.8218
C 0.3160 -0.1996 -0.0301
C 1.3044 0.8804 0.3214
O 1.0057 1.9797 0.7215
C -1.0445 -0.0667 0.6785
C -0.5299 -1.0669 1.7405
C 0.5825 -1.5024 0.7585
H -0.3787 1.1932 -3.3954
H 0.2745 2.0358 -1.9768
H -1.3410 1.2910 -1.9098
H 2.3582 0.6010 0.1405
H -1.3091 0.9340 1.0094
H -1.8418 -0.4902 0.0713
H -1.2201 -1.8375 2.0709
H -0.1221 -0.5553 2.6098
H 1.5904 -1.6405 1.1475
H 0.2976 -2.3749 0.1734

18
CSC1(C=O)CCC1 conformer 2, 0.9 kJ/mol
C -0.6952 1.8393 1.5973
S 0.6163 1.5579 0.3942
C -0.0189 0.0810 -0.4303
C -1.2662 0.4961 -1.1464
O -2.3808 0.1799 -0.8036
C 1.1099 -0.5464 -1.2898
C 1.3278 -1.5817 -0.1633
C -0.0452 -1.1970 0.4305
H -0.8014 0.9847 2.2612
H -0.3952 2.7074 2.1790
H -1.6438 2.0437 1.1071
H -1.0982 1.1594 -2.0146
H 0.7012 -0.9969 -2.1941
H 1.9423 0.1014 -1.5554
H 2.1457 -1.2898 0.4901
H 1.4615 -2.6156 -0.4686
H -0.8486 -1.8533 0.0989
H -0.1111 -1.0699 1.5078

18
CSC1(C=O)CCC1 conformer 3, 11.9 kJ/mol
C -0.2258 -1.9063 -1.6822
S -0.1148 -0.1070 -1.7207
C 0.4063 0.2880 -0.0336
C 1.8323 -0.1396 0.1662
O 2.7135 0.5985 0.5345
C 0.0662 1.7610 0.2739
C -1.2065 1.2855 1.0053
C -0.6091 -0.1369 1.0666
H 0.7470 -2.3757 -1.5643
H -0.6383 -2.1985 -2.6451
H -0.9008 -2.2418 -0.8981
H 2.0442 -1.2048 -0.0374
H 0.8147 2.1720 0.9483
H -0.0517 2.4226 -0.5810
H -1.4374 1.7595 1.9552
H -2.0805 1.3222 0.3605
H -1.2645 -0.9746 0.8425
H -0.0949 -0.3241 2.0096

18
CSC1(C=O)CCC1 conformer 4, 12.6 kJ/mol
C 0.7759 2.0965 1.1930
S 1.0765 1.6137 -0.5139
C 0.2238 0.0246 -0.6051
C 0.2098 -0.3330 -2.0746
O 0.5604 -1.3960 -2.5217
C 0.6405 -1.1586 0.2843
C -0.8518 -1.5482 0.3855
C -1.2317 -0.1212 -0.0699
H -0.2740 2.3120 1.3731
H 1.3505 3.0071 1.3444
H 1.1317 1.3408 1.8889
H -0.1905 0.4607 -2.7308
H 1.0349 -0.8153 1.2382
H 1.3239 -1.8698 -0.1704
H -1.1159 -2.2931 -0.3607
H -1.2191 -1.8623 1.3584
H -2.0365 0.0020 -0.7937
H -1.4083 0.5400 0.7750